**Proton affinities, calculated (gas phase, 298.15 K, from a machine-learned potential, ±0.5 kcal/mol)**

O=C(NCBr)OCO

| ion formed | atom | proton affinity (kcal/mol) |
| --- | --- | --- |
| OCOC(=[OH+])NCBr | O | 200.3 |

O=C(NCBr)OCS

| ion formed | atom | proton affinity (kcal/mol) |
| --- | --- | --- |
| [OH+]=C(NCBr)OCS | O | 199.1 |
| O=C(NCBr)OC[SH2+] | S | 186.2 |
| O=C(NCBr)[OH+]CS | O | 177.6 |